Conformers, calculated (isolated molecules, atoms numbered as in the SMILES, hydrogens last, machine-learned potential, ±0.1 kcal/mol):

**C=C[C@@H](CC(C)=O)C[C@@H](C=C)C(=O)O**

conformer	shape	relative energy (kcal/mol)
1	C1-C2-C3-C4 120°; C2-C3-C4-C5 -168°; C3-C4-C5-C6 -168°; C2-C3-C8-C9 63°; C3-C8-C9-C10 71°	0.00
2	C1-C2-C3-C4 113°; C2-C3-C4-C5 -65°; C3-C4-C5-C6 118°; C2-C3-C8-C9 63°; C3-C8-C9-C10 165°	0.88
3	C1-C2-C3-C4 119°; C2-C3-C4-C5 -178°; C3-C4-C5-C6 58°; C2-C3-C8-C9 61°; C3-C8-C9-C10 163°	1.68
4	C1-C2-C3-C4 117°; C2-C3-C4-C5 68°; C3-C4-C5-C6 178°; C2-C3-C8-C9 -178°; C3-C8-C9-C10 -47°	2.49
5	C1-C2-C3-C4 114°; C2-C3-C4-C5 63°; C3-C4-C5-C6 -176°; C2-C3-C8-C9 76°; C3-C8-C9-C10 174°	2.61

**C=C[C@@H](CC(C)=O)C[C@H](C=C)C(=O)O**

conformer	shape	relative energy (kcal/mol)
1	C1-C2-C3-C4 117°; C2-C3-C4-C5 61°; C3-C4-C5-C6 -178°; C2-C3-C8-C9 64°; C3-C8-C9-C10 -178°	0.00
2	C1-C2-C3-C4 111°; C2-C3-C4-C5 -66°; C3-C4-C5-C6 128°; C2-C3-C8-C9 63°; C3-C8-C9-C10 -176°	0.04
3	C1-C2-C3-C4 124°; C2-C3-C4-C5 -165°; C3-C4-C5-C6 -170°; C2-C3-C8-C9 69°; C3-C8-C9-C10 -169°	0.24
4	C1-C2-C3-C4 -13°; C2-C3-C4-C5 -60°; C3-C4-C5-C6 -47°; C2-C3-C8-C9 57°; C3-C8-C9-C10 176°	0.73
5	C1-C2-C3-C4 126°; C2-C3-C4-C5 -55°; C3-C4-C5-C6 -56°; C2-C3-C8-C9 178°; C3-C8-C9-C10 -58°	0.76

**C=C[C@@H](CC(C)=O)C[C@@H](C=C)[Si](C)(C)C**

conformer	shape	relative energy (kcal/mol)
1	C1-C2-C3-C4 126°; C2-C3-C4-C5 -56°; C3-C4-C5-C6 -56°; C2-C3-C8-C9 64°; C3-C8-C9-C10 61°	0.00
2	C1-C2-C3-C4 113°; C2-C3-C4-C5 -65°; C3-C4-C5-C6 114°; C2-C3-C8-C9 62°; C3-C8-C9-C10 62°	0.13
3	C1-C2-C3-C4 121°; C2-C3-C4-C5 -174°; C3-C4-C5-C6 74°; C2-C3-C8-C9 69°; C3-C8-C9-C10 68°	0.32
4	C1-C2-C3-C4 -12°; C2-C3-C4-C5 -166°; C3-C4-C5-C6 -168°; C2-C3-C8-C9 61°; C3-C8-C9-C10 55°	0.35
5	C1-C2-C3-C4 115°; C2-C3-C4-C5 62°; C3-C4-C5-C6 -178°; C2-C3-C8-C9 65°; C3-C8-C9-C10 67°	0.91

**C=C[C@@H](CC(C)=O)C[C@H](C=C)[Si](C)(C)C**

conformer	shape	relative energy (kcal/mol)
1	C1-C2-C3-C4 115°; C2-C3-C4-C5 -166°; C3-C4-C5-C6 -167°; C2-C3-C8-C9 69°; C3-C8-C9-C10 -160°	0.00
2	C1-C2-C3-C4 -8°; C2-C3-C4-C5 -62°; C3-C4-C5-C6 -47°; C2-C3-C8-C9 173°; C3-C8-C9-C10 -53°	0.26
3	C1-C2-C3-C4 117°; C2-C3-C4-C5 69°; C3-C4-C5-C6 171°; C2-C3-C8-C9 -177°; C3-C8-C9-C10 -56°	0.42
4	C1-C2-C3-C4 111°; C2-C3-C4-C5 -61°; C3-C4-C5-C6 119°; C2-C3-C8-C9 178°; C3-C8-C9-C10 -55°	0.91
5	C1-C2-C3-C4 123°; C2-C3-C4-C5 -155°; C3-C4-C5-C6 56°; C2-C3-C8-C9 179°; C3-C8-C9-C10 -64°	1.40

**C=C[C@@H](CC(C)=O)C[C@@H](C=C)c1ccccc1**

conformer	shape	relative energy (kcal/mol)
1	C1-C2-C3-C4 117°; C2-C3-C4-C5 -167°; C3-C4-C5-C6 -173°; C2-C3-C8-C9 67°; C3-C8-C9-C10 62°	0.00
2	C1-C2-C3-C4 116°; C2-C3-C4-C5 68°; C3-C4-C5-C6 171°; C2-C3-C8-C9 -176°; C3-C8-C9-C10 179°	0.87
3	C1-C2-C3-C4 126°; C2-C3-C4-C5 -56°; C3-C4-C5-C6 -55°; C2-C3-C8-C9 69°; C3-C8-C9-C10 71°	1.23
4	C1-C2-C3-C4 110°; C2-C3-C4-C5 -63°; C3-C4-C5-C6 121°; C2-C3-C8-C9 178°; C3-C8-C9-C10 -177°	1.38
5	C1-C2-C3-C4 109°; C2-C3-C4-C5 -166°; C3-C4-C5-C6 -167°; C2-C3-C8-C9 76°; C3-C8-C9-C10 167°	1.49

**C=C[C@@H](CC(C)=O)C[C@@H](C=C)c1ccco1**

conformer	shape	relative energy (kcal/mol)
1	C1-C2-C3-C4 126°; C2-C3-C4-C5 -169°; C3-C4-C5-C6 -173°; C2-C3-C8-C9 -51°; C3-C8-C9-C10 170°	0.00
2	C1-C2-C3-C4 -105°; C2-C3-C4-C5 -65°; C3-C4-C5-C6 165°; C2-C3-C8-C9 66°; C3-C8-C9-C10 64°	0.40
3	C1-C2-C3-C4 113°; C2-C3-C4-C5 -169°; C3-C4-C5-C6 -165°; C2-C3-C8-C9 56°; C3-C8-C9-C10 57°	0.47
4	C1-C2-C3-C4 117°; C2-C3-C4-C5 70°; C3-C4-C5-C6 169°; C2-C3-C8-C9 -170°; C3-C8-C9-C10 176°	0.48
5	C1-C2-C3-C4 109°; C2-C3-C4-C5 -62°; C3-C4-C5-C6 116°; C2-C3-C8-C9 174°; C3-C8-C9-C10 177°	0.64